Electron affinities of radicals, calculated (gas phase, 298.15 K, ±0.5 kcal/mol):

radical                     anion                        electron affinity (kcal/mol)
CC(C)(C)c1nc(C[NH])cs1      CC(C)(C)c1nc(C[NH-])cs1      24.0
CC(C)(C)c1nc(C[O])cs1       CC(C)(C)c1nc(C[O-])cs1       49.9
CC(C)(C)c1nc(C([NH])=O)cs1  CC(C)(C)c1nc(C([NH-])=O)cs1  69.2